## Calculated vibrations (isolated molecules, harmonic)

### CS(=O)(=O)c1cccc(CN)n1, C7H10N2O2S

Harmonic vibrations (cm^-1): 34, 46, 113, 131, 170, 199, 244, 252, 284, 291, 306, 366, 432, 473, 507, 539, 566, 620, 691, 748, 780, 819, 852, 869, 946, 975, 982, 989, 1009, 1024, 1090, 1103, 1156, 1170, 1180, 1204, 1274, 1284, 1330, 1347, 1374, 1408, 1453, 1456, 1467, 1485, 1504, 1609, 1635, 1666, 3026, 3065, 3070, 3170, 3188, 3198, 3224, 3227, 3514, 3602
Zero-point energy: 453.0 kJ/mol
Entropy at 298.15 K (vibrations below 60 cm^-1 counted as 60): 449.7 J/(mol K)
Rotational constants (GHz): 1.733, 0.500, 0.427

### Cc1cnnnc1O, C4H5N3O

Harmonic vibrations (cm^-1): 128, 154, 262, 270, 400, 444, 546, 555, 618, 631, 776, 800, 924, 952, 1019, 1064, 1070, 1091, 1188, 1278, 1317, 1364, 1424, 1458, 1487, 1492, 1607, 1646, 3050, 3121, 3142, 3188, 3764
Zero-point energy: 252.6 kJ/mol
Entropy at 298.15 K (vibrations below 60 cm^-1 counted as 60): 340.8 J/(mol K)
Rotational constants (GHz): 3.430, 2.362, 1.411

### O=C[C@@H](O)/C=C/Cc1ccccc1, C11H12O2

Harmonic vibrations (cm^-1): 31, 32, 58, 76, 164, 184, 206, 224, 314, 337, 384, 411, 413, 450, 500, 598, 629, 672, 712, 740, 771, 776, 817, 861, 862, 932, 952, 963, 988, 1006, 1010, 1019, 1025, 1042, 1052, 1100, 1172, 1191, 1198, 1205, 1234, 1258, 1273, 1330, 1334, 1347, 1362, 1372, 1395, 1433, 1483, 1488, 1534, 1633, 1655, 1722, 1774, 2964, 2982, 3027, 3063, 3153, 3170, 3171, 3175, 3186, 3195, 3207, 3719
Zero-point energy: 536.6 kJ/mol
Entropy at 298.15 K (vibrations below 60 cm^-1 counted as 60): 461.9 J/(mol K)
Rotational constants (GHz): 1.584, 0.376, 0.346

### O=C[C@@H](O)/C=C\Cc1ccccc1, C11H12O2

Harmonic vibrations (cm^-1): 33, 44, 62, 102, 127, 170, 213, 305, 321, 350, 407, 409, 463, 475, 493, 542, 627, 634, 708, 730, 752, 774, 837, 842, 861, 914, 955, 972, 989, 994, 1007, 1013, 1019, 1050, 1089, 1113, 1155, 1173, 1200, 1209, 1228, 1249, 1258, 1321, 1328, 1342, 1366, 1387, 1417, 1436, 1485, 1492, 1532, 1631, 1652, 1694, 1764, 3001, 3011, 3038, 3084, 3162, 3167, 3174, 3183, 3188, 3197, 3209, 3706
Zero-point energy: 537.4 kJ/mol
Entropy at 298.15 K (vibrations below 60 cm^-1 counted as 60): 456.8 J/(mol K)
Rotational constants (GHz): 1.218, 0.564, 0.467